Isomers, computed (gas phase, 298.15 K):

C16H22FN3O4 (±1 kcal/mol)

{"isomer": "CNc1ccc(OCF)c(CN(C)C(=O)N(C=O)C2CCC2)c1O", "enthalpy_above_the_lowest_of_these_kcal_per_mol": 0.0}
{"isomer": "CC(=O)c1c(OC2(NN)CCCC2)cc(F)cc1[C@@H](C)C[N+](=O)[O-]", "enthalpy_above_the_lowest_of_these_kcal_per_mol": 68.2}

C7H11ClO3 (±0.5 kcal/mol)

{"isomer": "COC(=O)[C@@H](Cl)CCC(C)=O", "enthalpy_above_the_lowest_of_these_kcal_per_mol": 0.0}
{"isomer": "CC(=O)OC[C@@H](Cl)CCC=O", "enthalpy_above_the_lowest_of_these_kcal_per_mol": 1.3}
{"isomer": "CC(=O)O[C@@H](CC=O)CCCl", "enthalpy_above_the_lowest_of_these_kcal_per_mol": 2.1}

C12H18O2 (±0.6 kcal/mol)

{"isomer": "Cc1ccc(C(O)(O)CC(C)C)cc1", "enthalpy_above_the_lowest_of_these_kcal_per_mol": 0.0}
{"isomer": "C=C[C@@H]1CC[C@@H](C(=O)OC)[C@H](C=C)C1", "enthalpy_above_the_lowest_of_these_kcal_per_mol": 26.4}

C8H10O3 (±0.5 kcal/mol)

{"isomer": "O=CC1=CCC[C@@H]1CC(=O)O", "enthalpy_above_the_lowest_of_these_kcal_per_mol": 0.0}
{"isomer": "COC(=O)C1=CCC[C@@H]1C=O", "enthalpy_above_the_lowest_of_these_kcal_per_mol": 12.8}
{"isomer": "CC(=O)OC1=CCC[C@@H]1C=O", "enthalpy_above_the_lowest_of_these_kcal_per_mol": 13.7}
{"isomer": "CC(=O)C1=C[C@@H](CC(=O)O)C1", "enthalpy_above_the_lowest_of_these_kcal_per_mol": 18.8}
{"isomer": "CC(=O)C[C@@H]1C=C(C(=O)O)C1", "enthalpy_above_the_lowest_of_these_kcal_per_mol": 20.4}
{"isomer": "CC(=O)[C@@H]1C=C(CC(=O)O)C1", "enthalpy_above_the_lowest_of_these_kcal_per_mol": 20.9}
{"isomer": "O=C(O)C[C@@H]1C=C([C@H]2CO2)C1", "enthalpy_above_the_lowest_of_these_kcal_per_mol": 48.9}
{"isomer": "CC(=O)O[C@@H]1C=C([C@H]2CO2)C1", "enthalpy_above_the_lowest_of_these_kcal_per_mol": 56.2}

C10H19N5O4S (±0.3 kcal/mol)

{"isomer": "C[C@@H](C#N)O[C@H]1CN(/C=N/O)[C@@H](S(C)(=O)=O)N1CCN", "enthalpy_above_the_lowest_of_these_kcal_per_mol": 0.0}
{"isomer": "C[C@@H](C#N)O[C@@H]1CN(/C=N\\O)[C@H](S(C)(=O)=O)N1CCN", "enthalpy_above_the_lowest_of_these_kcal_per_mol": 3.5}
{"isomer": "C[C@@H](C#N)O[C@@H]1CN(/C=N/O)[C@H](S(C)(=O)=O)N1CCN", "enthalpy_above_the_lowest_of_these_kcal_per_mol": 4.7}
{"isomer": "C[C@@H](C#N)O[C@@H]1CN(/C=N\\O)[C@@H](S(C)(=O)=O)N1CCN", "enthalpy_above_the_lowest_of_these_kcal_per_mol": 5.6}

C9H12O3 (±0.2 kcal/mol)

{"isomer": "C#CCCC(=O)C[C@@H](O)[C@@H]1CO1", "enthalpy_above_the_lowest_of_these_kcal_per_mol": 0.0}
{"isomer": "C#CCCC(=O)C[C@@H](O)[C@H]1CO1", "enthalpy_above_the_lowest_of_these_kcal_per_mol": 0.6}

C10H17N5O (±0.3 kcal/mol)

{"isomer": "NC[C@@H]1CC[C@H]2CCc3nn[nH]c3O[C@@H]2N1", "enthalpy_above_the_lowest_of_these_kcal_per_mol": 0.0}
{"isomer": "NC[C@@H]1CC[C@@H]2CCc3nn[nH]c3O[C@H]2N1", "enthalpy_above_the_lowest_of_these_kcal_per_mol": 1.1}
{"isomer": "NC[C@@H]1CC[C@@H]2CCc3nn[nH]c3O[C@@H]2N1", "enthalpy_above_the_lowest_of_these_kcal_per_mol": 2.4}
{"isomer": "NC[C@@H]1CC[C@H]2CCc3nn[nH]c3O[C@H]2N1", "enthalpy_above_the_lowest_of_these_kcal_per_mol": 4.0}

C10H12 (±0.2 kcal/mol)

{"isomer": "C#CCC(=C)/C=C/C(=C)C", "enthalpy_above_the_lowest_of_these_kcal_per_mol": 0.0}
{"isomer": "C#CCC(=C)/C=C\\C(=C)C", "enthalpy_above_the_lowest_of_these_kcal_per_mol": 7.5}